Calculated bond dissociation enthalpies (gas phase, 298.15 K, some bonds left out, ±0.5 kcal/mol):

C#Cc1ncnc(S)n1:

bond: radicals formed; bond dissociation enthalpy (kcal/mol)
C-C: [C]#C + Sc1n[c]ncn1; 132.0
C-S: C#Cc1n[c]ncn1 + [SH]; 87.7
C-H: [C]#Cc1ncnc(S)n1 + [H]; 134.3
C-H: C#Cc1n[c]nc(S)n1 + [H]; 108.4
S-H: C#Cc1ncnc([S])n1 + [H]; 90.1

C#Cc1ncncc1C(=O)Nc1cocn1:

C-C: [C]#C + O=C(Nc1cocn1)c1[c]ncnc1; 129.9
C-C: C#Cc1[c]cncn1 + O=[C]Nc1cocn1; 103.8
C-N: C#Cc1ncncc1[C]=O + [NH]c1cocn1; 85.5
C-N: C#Cc1ncncc1C([NH])=O + [c]1cocn1; 120.8
C-H: [C]#Cc1ncncc1C(=O)Nc1cocn1 + [H]; 134.5
C-H: C#Cc1n[c]ncc1C(=O)Nc1cocn1 + [H]; 109.5
C-H: C#Cc1ncn[c]c1C(=O)Nc1cocn1 + [H]; 108.7
N-H: C#Cc1ncncc1C(=O)[N]c1cocn1 + [H]; 99.4
C-H: C#Cc1ncncc1C(=O)Nc1[c]ocn1 + [H]; 123.7
C-H: C#Cc1ncncc1C(=O)Nc1co[c]n1 + [H]; 119.6

C#Cc1ncncc1S:

C-C: [C]#C + Sc1[c]ncnc1; 133.2
C-S: C#Cc1[c]cncn1 + [SH]; 90.3
C-H: C#Cc1n[c]ncc1S + [H]; 109.8
C-H: C#Cc1ncn[c]c1S + [H]; 107.1
S-H: C#Cc1ncncc1[S] + [H]; 83.3

C#Cc1ncnnc1N=Cc1cccnn1:

C-C: [C]#C + [c]1ncnnc1N=Cc1cccnn1; 130.7
C-N: C#Cc1[c]nncn1 + [N]=Cc1cccnn1; 92.3
C-C: [CH]=Nc1nncnc1C#C + [c]1cccnn1; 106.9
C-H: [C]#Cc1ncnnc1N=Cc1cccnn1 + [H]; 133.8
C-H: C#Cc1n[c]nnc1N=Cc1cccnn1 + [H]; 111.2
C-H: C#Cc1ncnnc1N=[C]c1cccnn1 + [H]; 103.5
C-H: C#Cc1ncnnc1N=Cc1[c]ccnn1 + [H]; 113.3
C-H: C#Cc1ncnnc1N=Cc1c[c]cnn1 + [H]; 111.8
C-H: C#Cc1ncnnc1N=Cc1cc[c]nn1 + [H]; 109.4

C#Cc1ncno1:

C-C: [C]#C + [c]1ncno1; 142.8
C-H: [C]#Cc1ncno1 + [H]; 134.9
C-H: C#Cc1n[c]no1 + [H]; 119.2

C#Cc1ncns1:

C-C: [C]#C + [c]1ncns1; 137.7
C-H: [C]#Cc1ncns1 + [H]; 134.5
C-H: C#Cc1n[c]ns1 + [H]; 113.9

C#Cc1ncon1:

C-C: [C]#C + [c]1ncon1; 142.6
C-H: [C]#Cc1ncon1 + [H]; 134.6
C-H: C#Cc1n[c]on1 + [H]; 119.3

C#Cc1nn(C(N)=O)nc1NC1(OC(=O)c2ccccc2)CC1C:

C-C: [C]#C + CC1CC1(Nc1[c]nn(C(N)=O)n1)OC(=O)c1ccccc1; 146.3
C-N: C#CC1=N[N]N=C1NC1(OC(=O)c2ccccc2)CC1C + N[C]=O; 82.7
C-N: C#Cc1nn([C]=O)nc1NC1(OC(=O)c2ccccc2)CC1C + [NH2]; 104.6
C-N: C#Cc1[c]nn(C(N)=O)n1 + CC1CC1([NH])OC(=O)c1ccccc1; 109.5
C-N: C#Cc1nn(C(N)=O)nc1[NH] + CC1C[C]1OC(=O)c1ccccc1; 90.8
C-O: C#Cc1nn(C(N)=O)nc1N[C]1CC1C + [O]C(=O)c1ccccc1; 94.6
C-O: C#Cc1nn(C(N)=O)nc1NC1([O])CC1C + O=[C]c1ccccc1; 86.9
C-C: C#Cc1nn(C(N)=O)nc1NC1(O[C]=O)CC1C + [c]1ccccc1; 108.3
C-C: C#Cc1nn(C(N)=O)nc1NC1(OC(=O)c2ccccc2)[CH]C1 + [CH3]; 100.7
C-H: [C]#Cc1nn(C(N)=O)nc1NC1(OC(=O)c2ccccc2)CC1C + [H]; 129.2
N-H: C#Cc1nn(C([NH])=O)nc1NC1(OC(=O)c2ccccc2)CC1C + [H]; 115.1
N-H: C#Cc1nn(C(N)=O)nc1[N]C1(OC(=O)c2ccccc2)CC1C + [H]; 96.3
C-H: C#Cc1nn(C(N)=O)nc1NC1(OC(=O)c2[c]cccc2)CC1C + [H]; 114.0
C-H: C#Cc1nn(C(N)=O)nc1NC1(OC(=O)c2c[c]ccc2)CC1C + [H]; 112.9
C-H: C#Cc1nn(C(N)=O)nc1NC1(OC(=O)c2cc[c]cc2)CC1C + [H]; 112.7
C-H: C#Cc1nn(C(N)=O)nc1NC1(OC(=O)c2ccccc2)[CH]C1C + [H]; 109.7
C-H: C#Cc1nn(C(N)=O)nc1NC1(OC(=O)c2ccccc2)C[C]1C + [H]; 106.6
C-H: C#Cc1nn(C(N)=O)nc1NC1(OC(=O)c2ccccc2)CC1[CH2] + [H]; 99.4